## Bonds broken and formed (computed, isolated molecules, 298.15 K, bond dissociation enthalpies in kcal/mol, from a machine-learned potential, ±0.5 kcal/mol)

CC(=O)C(O)CC=O + [H][H] (hydrogen) → O=CCC(O)C=O + C (methane); broken C-C in CC(=O)C(O)CC=O 86.6, H-H in [H][H] (hydrogen) 104.1; formed C-H in O=CCC(O)C=O 90.7, C-H in C (methane) 104.7; ΔH 190.7 - 195.4 = -4.7 kcal/mol

CC(=O)C(O)CO + OO (hydrogen peroxide) → CC(=O)C(O)C(O)O + O (water); broken C-H in CC(=O)C(O)CO 95.4, O-O in OO (hydrogen peroxide) 50.1; formed C-O in CC(=O)C(O)C(O)O 98.5, H-O in O (water) 118.6; ΔH 145.5 - 217.1 = -71.6 kcal/mol

CC(=O)C(O)Cc1ccccc1 + CCl (chloromethane) → C (methane) + CC(=O)C(O)Cc1cccc(Cl)c1; broken H-C in CC(=O)C(O)Cc1ccccc1 112.6, C-Cl in CCl (chloromethane) 83.6; formed H-C in C (methane) 104.7, C-Cl in CC(=O)C(O)Cc1cccc(Cl)c1 97.0; ΔH 196.2 - 201.7 = -5.5 kcal/mol

CC(=O)CC(C)O + ClCl (chlorine) → CC(O)CC(=O)Cl + CCl (chloromethane); broken C-C in CC(=O)CC(C)O 85.7, Cl-Cl in ClCl (chlorine) 57.8; formed C-Cl in CC(O)CC(=O)Cl 83.4, C-Cl in CCl (chloromethane) 83.6; ΔH 143.5 - 167.0 = -23.5 kcal/mol

CC(=O)CC(O)C1CC1 + Cl (hydrogen chloride) → OC(Cl)C1CC1 + CC(C)=O (acetone); broken C-C in CC(=O)CC(O)C1CC1 82.2, Cl-H in Cl (hydrogen chloride) 103.0; formed C-Cl in OC(Cl)C1CC1 82.8, C-H in CC(C)=O (acetone) 96.4; ΔH 185.2 - 179.2 = 6.0 kcal/mol

CC(=O)CC(O)C1CO1 + [H][H] (hydrogen) → CC(C)=O (acetone) + OCC1CO1 (hydroxymethyloxirane); broken C-C in CC(=O)CC(O)C1CO1 79.7, H-H in [H][H] (hydrogen) 104.1; formed C-H in CC(C)=O (acetone) 96.4, C-H in OCC1CO1 (hydroxymethyloxirane) 92.6; ΔH 183.8 - 189.0 = -5.2 kcal/mol

CC(=O)CC(O)CC(C)(C)C + OO (hydrogen peroxide) → CC(=O)CC(O)(O)CC(C)(C)C + O (water); broken C-H in CC(=O)CC(O)CC(C)(C)C 92.3, O-O in OO (hydrogen peroxide) 50.1; formed C-O in CC(=O)CC(O)(O)CC(C)(C)C 96.5, H-O in O (water) 118.6; ΔH 142.4 - 215.1 = -72.7 kcal/mol